# Heats of reaction, calculated (isolated molecules, 298.15 K, from a machine-learned potential, ±0.8 kcal/mol)

reaction	heat of reaction (kcal/mol)
CC(c1cnccn1)c1cnon1 + chlorine, ClCl → ClCC(c1cnccn1)c1cnon1 + hydrogen chloride, Cl	-27.4
CC(c1cnccn1)c1cnon1 + nitric acid, O[N+](=O)[O-] → CC(c1cnon1)c1nccnc1[N+](=O)[O-] + water, O	-23.9